**Computed tautomers (gas phase, 298.15 K, from a machine-learned potential, ±0.4 kcal/mol)**

tautomer A	tautomer B	ΔH (A to B) (kcal/mol)	ΔG (A to B) (kcal/mol)
C=CCC(N)=[N+]([O-])O	C=CCC(N)[N+](=O)[O-]	-10.0	-9.7